# Enthalpies of homolysis (calculated, gas phase, 298.15 K, ±0.5 kcal/mol)

## CC(CCO)CC1CC1

bond  radicals formed                            enthalpy of homolysis (kcal/mol)
C-H   CC(CCO)CC1[CH]C1 + hydrogen atom, [H]      108.6
C-H   CC(CCO)C[C]1CC1 + hydrogen atom, [H]       105.5
O-H   CC(CC[O])CC1CC1 + hydrogen atom, [H]       104.8
C-H   [CH2]C(CCO)CC1CC1 + hydrogen atom, [H]     101.5
C-H   CC([CH]CO)CC1CC1 + hydrogen atom, [H]      98.6
C-C   [CH2]C(C)CCO + [CH]1CC1                    97.8
C-H   CC([CH]C1CC1)CCO + hydrogen atom, [H]      96.6
C-H   C[C](CCO)CC1CC1 + hydrogen atom, [H]       96.3
C-H   CC(C[CH]O)CC1CC1 + hydrogen atom, [H]      94.2
C-O   [CH2]CC(C)CC1CC1 + hydroxyl radical, [OH]  93.4
C-C   methyl radical, [CH3] + OCC[CH]CC1CC1      87.5
C-C   C[CH]CC1CC1 + [CH2]CO                      87.3
C-C   [CH2]C(C)CC1CC1 + [CH2]O                   86.0
C-C   C[CH]CCO + [CH2]C1CC1                      84.1

## CC(=O)c1cc(=O)c2ccccc2o1

bond  radicals formed                                    enthalpy of homolysis (kcal/mol)
C-H   CC(=O)c1[c]c(=O)c2ccccc2o1 + hydrogen atom, [H]    116.8
C-H   CC(=O)c1cc(=O)c2[c]cccc2o1 + hydrogen atom, [H]    115.5
C-H   CC(=O)c1cc(=O)c2ccc[c]c2o1 + hydrogen atom, [H]    115.2
C-H   CC(=O)c1cc(=O)c2c[c]ccc2o1 + hydrogen atom, [H]    113.7
C-H   CC(=O)c1cc(=O)c2cc[c]cc2o1 + hydrogen atom, [H]    113.2
C-C   acetyl radical, C[C]=O + O=c1c[c]oc2ccccc12        96.2
C-H   [CH2]C(=O)c1cc(=O)c2ccccc2o1 + hydrogen atom, [H]  95.7
C-C   methyl radical, [CH3] + O=[C]c1cc(=O)c2ccccc2o1    88.0